Bond strengths (computed, isolated molecules, 298.15 K, from a machine-learned potential, ±1.8 kJ/mol)

CC(Br)CCCl:

bond,radicals formed,bond dissociation enthalpy (kJ/mol)
C-Br,C[CH]CCCl + [Br],301
C-Cl,[CH2]CC(C)Br + [Cl],358
C-C,[CH2]C(C)Br + [CH2]Cl,365
C-C,C[CH]Br + [CH2]CCl,374
C-C,[CH3] + ClCC[CH]Br,378
C-H,CC(Br)[CH]CCl + [H],407
C-H,CC(Br)C[CH]Cl + [H],410
C-H,C[C](Br)CCCl + [H],411
C-H,[CH2]C(Br)CCCl + [H],418

CC(Br)CCF:

bond,radicals formed,bond dissociation enthalpy (kJ/mol)
C-Br,C[CH]CCF + [Br],300
C-C,C[CH]Br + [CH2]CF,377
C-C,[CH3] + FCC[CH]Br,378
C-C,[CH2]C(C)Br + [CH2]F,378
C-H,C[C](Br)CCF + [H],408
C-H,CC(Br)[CH]CF + [H],410
C-H,CC(Br)C[CH]F + [H],419
C-H,[CH2]C(Br)CCF + [H],420
C-F,[CH2]CC(C)Br + [F],474